Computed geometry of Cc1ccnnc1S, C5H6N2S (gas phase, Å, at the energy minimum)

14
Cc1ccnnc1S
C 0.7324 -0.5076 -1.6588
C 0.2835 -0.0432 -0.3112
C 1.0896 0.6514 0.5608
C 0.5616 1.0336 1.7941
N -0.6802 0.7642 2.1736
N -1.4788 0.0923 1.3436
C -1.0207 -0.2948 0.1570
S -2.1406 -1.1768 -0.8731
H 0.0991 -0.0877 -2.4411
H 0.6626 -1.5933 -1.7341
H 1.7614 -0.2111 -1.8467
H 2.1098 0.8969 0.2992
H 1.1530 1.5795 2.5150
H -3.1327 -1.1033 0.0218

Rotational constants (GHz): 2.890, 1.641, 1.053